Reaction enthalpies from bond strengths (computed, gas phase, 298.15 K, bond dissociation enthalpies in kJ/mol, from a machine-learned potential, ±2 kJ/mol):

C#Cc1ccc2nc(C)[nH]c2c1 + hydrogen ([H][H]) -> methane (C) + C#Cc1ccc2nc[nH]c2c1; broken C-C in C#Cc1ccc2nc(C)[nH]c2c1 461.1, H-H in hydrogen ([H][H]) 435.4; formed C-H in methane (C) 438.0, C-H in C#Cc1ccc2nc[nH]c2c1 485.1; ΔH 896.5 - 923.1 = -26.6 kJ/mol